## Reaction enthalpies from bond strengths, calculated (gas phase, 298.15 K, bond dissociation enthalpies in kJ/mol, ±1.9 kJ/mol)

CC(=O)C=C(O)F + hydrogen sulfide (S) → methanethiol (CS) + O=CC=C(O)F
Broken: C-C in CC(=O)C=C(O)F 382, S-H in hydrogen sulfide (S) 380
Formed: C-S in methanethiol (CS) 311, C-H in O=CC=C(O)F 353
ΔH = 762 - 664 = 98 kJ/mol